Computed effects of one substituent (gas phase, 298.15 K, ±0.5 kcal/mol)

Bond dissociation enthalpy:

| substituent | molecule | product | bond dissociation enthalpy (kcal/mol) |
| --- | --- | --- | --- |
| chloro | ClN1CCOC(C2CC2)C1 | ClN1CCO[C](C2CC2)C1 + [H] | 93.0 |
| bromo | BrN1CCOC(C2CC2)C1 | BrN1CCO[C](C2CC2)C1 + [H] | 93.1 |
| hydroxymethyl | OCN1CCOC(C2CC2)C1 | OCN1CCO[C](C2CC2)C1 + [H] | 93.9 |
| methoxy | CON1CCOC(C2CC2)C1 | CON1CCO[C](C2CC2)C1 + [H] | 94.3 |
| hydroxy | ON1CCOC(C2CC2)C1 | ON1CCO[C](C2CC2)C1 + [H] | 94.5 |
| fluoro | FN1CCOC(C2CC2)C1 | FN1CCO[C](C2CC2)C1 + [H] | 94.6 |
| ethyl | CCN1CCOC(C2CC2)C1 | CCN1CCO[C](C2CC2)C1 + [H] | 94.6 |
| acetyl | CC(=O)N1CCOC(C2CC2)C1 | CC(=O)N1CCO[C](C2CC2)C1 + [H] | 94.6 |
| methyl | CN1CCOC(C2CC2)C1 | CN1CCO[C](C2CC2)C1 + [H] | 94.6 |
| methoxycarbonyl | COC(=O)N1CCOC(C2CC2)C1 | COC(=O)N1CCO[C](C2CC2)C1 + [H] | 94.7 |
| tert-butyl | CC(C)(C)N1CCOC(C2CC2)C1 | CC(C)(C)N1CCO[C](C2CC2)C1 + [H] | 94.7 |
| mercapto | SN1CCOC(C2CC2)C1 | SN1CCO[C](C2CC2)C1 + [H] | 94.7 |
| formyl | O=CN1CCOC(C2CC2)C1 | O=CN1CCO[C](C2CC2)C1 + [H] | 94.8 |
| nitro | O=[N+]([O-])N1CCOC(C2CC2)C1 | O=[N+]([O-])N1CCO[C](C2CC2)C1 + [H] | 94.9 |
| ethynyl | C#CN1CCOC(C2CC2)C1 | C#CN1CCO[C](C2CC2)C1 + [H] | 94.9 |
| dimethylamino | CN(C)N1CCOC(C2CC2)C1 | CN(C)N1CCO[C](C2CC2)C1 + [H] | 94.9 |
| methylthio | CSN1CCOC(C2CC2)C1 | CSN1CCO[C](C2CC2)C1 + [H] | 95.0 |
| trifluoromethyl | FC(F)(F)N1CCOC(C2CC2)C1 | FC(F)(F)N1CCO[C](C2CC2)C1 + [H] | 95.1 |
| cyano | N#CN1CCOC(C2CC2)C1 | N#CN1CCO[C](C2CC2)C1 + [H] | 95.1 |
| methylsulfonyl | CS(=O)(=O)N1CCOC(C2CC2)C1 | CS(=O)(=O)N1CCO[C](C2CC2)C1 + [H] | 96.6 |

| substituent | molecule | product | bond dissociation enthalpy (kcal/mol) |
| --- | --- | --- | --- |
| methyl | CCC(=O)NCC=O | CCC(=O)N[CH]C=O + [H] | 79.4 |
| dimethylamino | CN(C)CC(=O)NCC=O | CN(C)CC(=O)N[CH]C=O + [H] | 79.4 |
| amino | NCC(=O)NCC=O | NCC(=O)N[CH]C=O + [H] | 79.5 |
| tert-butyl | CC(C)(C)CC(=O)NCC=O | CC(C)(C)CC(=O)N[CH]C=O + [H] | 79.6 |
| isopropyl | CC(C)CC(=O)NCC=O | CC(C)CC(=O)N[CH]C=O + [H] | 79.8 |
| ethyl | CCCC(=O)NCC=O | CCCC(=O)N[CH]C=O + [H] | 79.8 |
| methoxy | COCC(=O)NCC=O | COCC(=O)N[CH]C=O + [H] | 80.0 |
| benzyl | O=CCNC(=O)CCc1ccccc1 | O=C[CH]NC(=O)CCc1ccccc1 + [H] | 80.2 |
| acetyl | CC(=O)CC(=O)NCC=O | CC(=O)CC(=O)N[CH]C=O + [H] | 80.3 |
| methylthio | CSCC(=O)NCC=O | CSCC(=O)N[CH]C=O + [H] | 80.3 |
| methoxycarbonyl | COC(=O)CC(=O)NCC=O | COC(=O)CC(=O)N[CH]C=O + [H] | 80.3 |
| hydroxymethyl | O=CCNC(=O)CCO | O=C[CH]NC(=O)CCO + [H] | 80.4 |
| 4-pyridyl | O=CCNC(=O)Cc1ccncc1 | O=C[CH]NC(=O)Cc1ccncc1 + [H] | 80.4 |
| acetoxy | CC(=O)OCC(=O)NCC=O | CC(=O)OCC(=O)N[CH]C=O + [H] | 80.5 |
| nitro | O=CCNC(=O)C[N+](=O)[O-] | O=C[CH]NC(=O)C[N+](=O)[O-] + [H] | 80.5 |
| carboxy | O=CCNC(=O)CC(=O)O | O=C[CH]NC(=O)CC(=O)O + [H] | 80.6 |
| azidocarbonyl | [N-]=[N+]=NC(=O)CC(=O)NCC=O | [N-]=[N+]=NC(=O)CC(=O)N[CH]C=O + [H] | 80.7 |
| azido | [N-]=[N+]=NCC(=O)NCC=O | [N-]=[N+]=NCC(=O)N[CH]C=O + [H] | 80.8 |
| bromo | O=CCNC(=O)CBr | O=C[CH]NC(=O)CBr + [H] | 81.1 |
| methylsulfonyl | CS(=O)(=O)CC(=O)NCC=O | CS(=O)(=O)CC(=O)N[CH]C=O + [H] | 83.6 |

Proton affinity:

| substituent | molecule | product | proton affinity (kcal/mol) |
| --- | --- | --- | --- |
| cyano | N#Cc1cncc(C(N)=O)c1 | N#Cc1c[nH+]cc(C(N)=O)c1 | 207.8 |
| nitro | NC(=O)c1cncc([N+](=O)[O-])c1 | NC(=O)c1c[nH+]cc([N+](=O)[O-])c1 | 207.9 |
| methylsulfonyl | CS(=O)(=O)c1cncc(C(N)=O)c1 | CS(=O)(=O)c1c[nH+]cc(C(N)=O)c1 | 213.1 |
| formyl | NC(=O)c1cncc(C=O)c1 | NC(=O)c1c[nH+]cc(C=O)c1 | 214.2 |
| bromo | NC(=O)c1cncc(Br)c1 | NC(=O)c1c[nH+]cc(Br)c1 | 215.3 |
| carboxy | NC(=O)c1cncc(C(=O)O)c1 | NC(=O)c1c[nH+]cc(C(=O)O)c1 | 216.6 |
| acetyl | CC(=O)c1cncc(C(N)=O)c1 | CC(=O)c1c[nH+]cc(C(N)=O)c1 | 217.4 |
| ethynyl | C#Cc1cncc(C(N)=O)c1 | C#Cc1c[nH+]cc(C(N)=O)c1 | 218.4 |
| mercapto | NC(=O)c1cncc(S)c1 | NC(=O)c1c[nH+]cc(S)c1 | 218.5 |
| methoxycarbonyl | COC(=O)c1cncc(C(N)=O)c1 | COC(=O)c1c[nH+]cc(C(N)=O)c1 | 219.2 |
| hydroxy | NC(=O)c1cncc(O)c1 | NC(=O)c1c[nH+]cc(O)c1 | 219.3 |
| H | NC(=O)c1cccnc1 (3-carbamoylpyridine) | NC(=O)c1ccc[nH+]c1 | 219.7 |
| acetoxy | CC(=O)Oc1cncc(C(N)=O)c1 | CC(=O)Oc1c[nH+]cc(C(N)=O)c1 | 221.1 |
| methylthio | CSc1cncc(C(N)=O)c1 | CSc1c[nH+]cc(C(N)=O)c1 | 222.0 |
| ethyl | CCc1cncc(C(N)=O)c1 | CCc1c[nH+]cc(C(N)=O)c1 | 223.6 |
| phenyl | NC(=O)c1cncc(-c2ccccc2)c1 | NC(=O)c1c[nH+]cc(-c2ccccc2)c1 | 224.0 |
| amino | NC(=O)c1cncc(N)c1 | NC(=O)c1c[nH+]cc(N)c1 | 224.7 |
| tert-butyl | CC(C)(C)c1cncc(C(N)=O)c1 | CC(C)(C)c1c[nH+]cc(C(N)=O)c1 | 225.5 |
| benzyl | NC(=O)c1cncc(Cc2ccccc2)c1 | NC(=O)c1c[nH+]cc(Cc2ccccc2)c1 | 225.8 |
| dimethylamino | CN(C)c1cncc(C(N)=O)c1 | CN(C)c1c[nH+]cc(C(N)=O)c1 | 229.4 |